Heats of reaction, computed (gas phase, 298.15 K, machine-learned potential, ±3 kJ/mol)

{"reaction": "C#CCC1C=C1Cc1ccccc1 + hydrogen chloride (Cl) → C#CCC1C(Cl)C1Cc1ccccc1", "type": "addition of hydrogen chloride to the C=C bond", "delta_h_kj_per_mol": -145}
{"reaction": "C#CCC1C=C1Cc1ccccc1 + methane (C) → C#CCC1C=C1C + toluene (Cc1ccccc1)", "type": "exchange of groups with methane", "delta_h_kj_per_mol": 11}
{"reaction": "C=Cc1ccc(C)cn1 + chlorine (ClCl) → C=Cc1ncc(C)cc1Cl + hydrogen chloride (Cl)", "type": "chlorination of the aromatic ring", "delta_h_kj_per_mol": -118}
{"reaction": "C=Cc1ccc(C)cn1 + hydrogen ([H][H]) → CCc1ccc(C)cn1", "type": "hydrogenation of the C=C bond", "delta_h_kj_per_mol": -118}